Conformers of c1ccc2cc(S[C@H]3CS[C@H]4CCS[C@@H]43)ccc2c1 (computed, gas phase, atoms numbered as in the SMILES, hydrogens last, from a machine-learned potential, ±0.1 kcal/mol):

conformer: shape | relative energy (kcal/mol)
1: C5-C6-S7-C8 -85°; C6-S7-C8-C9 -66° | 0.00
2: C5-C6-S7-C8 100°; C6-S7-C8-C9 -66° | 0.01
3: C5-C6-S7-C8 110°; C6-S7-C8-C9 171° | 0.54